## Computed conformers of CO[C@]1(Cc2ccncn2)[C@H](/C=N/O)CC[C@@H]2CCNC[C@H]21 (isolated molecules, atoms numbered as in the SMILES, hydrogens last, ±0.1 kcal/mol)

| conformer | shape | energy above the lowest (kcal/mol) |
| --- | --- | --- |
| 1 | C1-O2-C3-C4 -155°; O2-C3-C4-C5 -65°; C3-C4-C5-C6 76°; C3-C11-C12-N13 -117°; C12-N13-O14-H33 179°; O2 on C3 equatorial; C4 on C3 axial; C12 on C11 axial; C18 on C17 equatorial; C21 on C22 equatorial; C16 on C17 equatorial; C3 on C22 equatorial | 0.00 |
| 2 | C1-O2-C3-C4 55°; O2-C3-C4-C5 178°; C3-C4-C5-C6 93°; C3-C11-C12-N13 128°; C12-N13-O14-H33 180°; O2 on C3 equatorial; C4 on C3 axial; C12 on C11 axial; C18 on C17 equatorial; C21 on C22 equatorial; C16 on C17 equatorial; C3 on C22 equatorial | 1.10 |
| 3 | C1-O2-C3-C4 -172°; O2-C3-C4-C5 61°; C3-C4-C5-C6 -67°; C3-C11-C12-N13 124°; C12-N13-O14-H33 -179°; O2 on C3 equatorial; C4 on C3 axial; C12 on C11 axial; C18 on C17 equatorial; C21 on C22 equatorial; C16 on C17 equatorial; C3 on C22 equatorial | 1.10 |
| 4 | C1-O2-C3-C4 -159°; O2-C3-C4-C5 61°; C3-C4-C5-C6 -63°; C3-C11-C12-N13 -115°; C12-N13-O14-H33 179°; O2 on C3 equatorial; C4 on C3 axial; C12 on C11 axial; C18 on C17 equatorial; C21 on C22 equatorial; C16 on C17 equatorial; C3 on C22 equatorial | 1.98 |
| 5 | C1-O2-C3-C4 -164°; O2-C3-C4-C5 -54°; C3-C4-C5-C6 -85°; C3-C11-C12-N13 125°; C12-N13-O14-H33 179°; O2 on C3 equatorial; C4 on C3 axial; C12 on C11 axial; C18 on C17 equatorial; C21 on C22 equatorial; C16 on C17 equatorial; C3 on C22 equatorial | 2.93 |